Reaction enthalpies from bond strengths (calculated, gas phase, 298.15 K, bond dissociation enthalpies in kJ/mol, ±2 kJ/mol)

C=CC1CC1C(=O)O + hydrogen fluoride (F) → C=CF + carboxycyclopropane (O=C(O)C1CC1)
Broken: C-C in C=CC1CC1C(=O)O 462.0, F-H in hydrogen fluoride (F) 570.3
Formed: C-F in C=CF 519.4, C-H in carboxycyclopropane (O=C(O)C1CC1) 458.8
ΔH = 1032.3 - 978.2 = 54.1 kJ/mol